**Conformers of O=C(OCC(F)(F)F)[C@@H](O)C(F)(F)F, calculated (gas phase, atoms numbered as in the SMILES, hydrogens last, ±0.4 kJ/mol)**

{"conformer": "1", "shape": "O1-C2-O3-C4 -2°; C2-O3-C4-C5 180°; O3-C4-C5-F6 61°; O1-C2-C9-O10 -17°; C2-C9-O10-H18 24°; hydrogen bond O10-H···O1 2.13 Å", "energy_above_the_lowest_kj_per_mol": 0.00}
{"conformer": "2", "shape": "O1-C2-O3-C4 -6°; C2-O3-C4-C5 -100°; O3-C4-C5-F6 59°; O1-C2-C9-O10 -16°; C2-C9-O10-H18 24°; hydrogen bond O10-H···O1 2.13 Å", "energy_above_the_lowest_kj_per_mol": 0.47}
{"conformer": "3", "shape": "O1-C2-O3-C4 1°; C2-O3-C4-C5 -172°; O3-C4-C5-F6 -178°; O1-C2-C9-O10 151°; C2-C9-O10-H18 47°", "energy_above_the_lowest_kj_per_mol": 7.69}
{"conformer": "4", "shape": "O1-C2-O3-C4 4°; C2-O3-C4-C5 102°; O3-C4-C5-F6 -179°; O1-C2-C9-O10 146°; C2-C9-O10-H18 53°", "energy_above_the_lowest_kj_per_mol": 8.35}